Computed heats of reaction (gas phase, 298.15 K, from a machine-learned potential, ±0.6 kcal/mol)

| reaction | type | heat of reaction (kcal/mol) |
| --- | --- | --- |
| CSC(N)C(=O)NCCO = CSC(N)C(=O)NCC=O + [H][H] | loss of hydrogen from the alcohol | 19.7 |
| CSC(N)C(=O)NCCO + C = CCNC(=O)C(N)SC + CO | exchange of groups with methane | 7.7 |
| CSC(N)C(=O)NCCO + ClCl = CSC(N)C(=O)NC(Cl)CO + Cl | chlorination of a saturated carbon | -29.7 |
| CSC(N)C(=O)NCCO + O = CSC(N)C(=O)O + NCCO | hydrolysis of the C(=O)-N bond | 8.8 |
| CSC(N)C(=O)NCCc1ccccc1 + O[N+](=O)[O-] = CSC(N)C(=O)NCCc1cccc([N+](=O)[O-])c1 + O | nitration of the aromatic ring with nitric acid | -31.5 |
| CSC(N)C(=O)NCCc1ccccc1 + O = CSC(N)C(=O)O + NCCc1ccccc1 | hydrolysis of the C(=O)-N bond | 9.4 |
| CSC(N)C(=O)NCCc1ccccc1 + C = CSC(C)N + O=CNCCc1ccccc1 | exchange of groups with methane | 9.2 |
| CSC(N)C(=O)NCCc1ccccc1 + C = CCNC(=O)C(N)SC + Cc1ccccc1 | exchange of groups with methane | 4.0 |
| CSC(N)C(=O)NCCl + C = CC(=O)NCCl + CSCN | exchange of groups with methane | 7.6 |
| CSC(N)C(=O)NCCl + ClCl = CSC(N)(Cl)C(=O)NCCl + Cl | chlorination of a saturated carbon | -31.1 |
| CSC(N)C(=O)NCCl + C = CSC(C)N + O=CNCCl | exchange of groups with methane | 10.7 |
| CSC(N)C(=O)NCCl + OO = CS(=O)C(N)C(=O)NCCl + O | oxidation of the sulfur atom with hydrogen peroxide | -55.8 |